**Calculated conformers (isolated molecules, atoms numbered as in the SMILES, hydrogens last, ±0.4 kJ/mol)**

**FC/N=C\C=C/[C@H]1CO1**

| conformer | shape | relative energy (kJ/mol) |
| --- | --- | --- |
| 1 | F1-C2-N3-C4 179°; N3-C4-C5-C6 -174°; C5-C6-C7-C8 145° | 0.0 |
| 2 | F1-C2-N3-C4 0°; N3-C4-C5-C6 177°; C5-C6-C7-C8 75° | 4.0 |

**FC/N=C\C=C\[C@H]1CO1**

| conformer | shape | relative energy (kJ/mol) |
| --- | --- | --- |
| 1 | F1-C2-N3-C4 2°; N3-C4-C5-C6 -179°; C5-C6-C7-C8 -67° | 0.0 |
| 2 | F1-C2-N3-C4 -178°; N3-C4-C5-C6 178°; C5-C6-C7-C8 150° | 1.8 |
| 3 | F1-C2-N3-C4 -176°; N3-C4-C5-C6 179°; C5-C6-C7-C8 -69° | 1.9 |
| 4 | F1-C2-N3-C4 158°; N3-C4-C5-C6 30°; C5-C6-C7-C8 -67° | 15.0 |

**CC(=O)Nc1cccc(NCN(C)C)c1**

| conformer | shape | relative energy (kJ/mol) |
| --- | --- | --- |
| 1 | C1-C2-N4-C5 180°; C2-N4-C5-C6 -176°; C8-C9-N10-C11 -167°; C9-N10-C11-N12 61°; N10-C11-N12-C13 66° | 0.0 |
| 2 | C1-C2-N4-C5 -177°; C2-N4-C5-C6 -180°; C8-C9-N10-C11 12°; C9-N10-C11-N12 61°; N10-C11-N12-C13 -176° | 0.1 |
| 3 | C1-C2-N4-C5 178°; C2-N4-C5-C6 -168°; C8-C9-N10-C11 156°; C9-N10-C11-N12 -80°; N10-C11-N12-C13 67° | 1.1 |
| 4 | C1-C2-N4-C5 -176°; C2-N4-C5-C6 176°; C8-C9-N10-C11 -166°; C9-N10-C11-N12 176°; N10-C11-N12-C13 71° | 1.2 |
| 5 | C1-C2-N4-C5 177°; C2-N4-C5-C6 179°; C8-C9-N10-C11 -27°; C9-N10-C11-N12 -83°; N10-C11-N12-C13 64° | 2.6 |

**O=C1N[C@H](C2CC2)[C@H]1CF**

| conformer | shape | relative energy (kJ/mol) |
| --- | --- | --- |
| 1 | N3-C4-C5-C6 163°; C4-C8-C9-F10 -72° | 0.0 |
| 2 | N3-C4-C5-C6 162°; C4-C8-C9-F10 45° | 0.6 |
| 3 | N3-C4-C5-C6 37°; C4-C8-C9-F10 -72° | 1.7 |
| 4 | N3-C4-C5-C6 -73°; C4-C8-C9-F10 -76° | 4.3 |
| 5 | N3-C4-C5-C6 -68°; C4-C8-C9-F10 46° | 5.8 |